**Computed vibrations of O=C(O)[C@@H]1Cc2nnccc2N[C@@H]1NC[C@@H]1CCCCCO1, C15H22N4O3 (isolated molecules, harmonic)**

Frequencies (harmonic, cm-1): 27, 34, 42, 49, 58, 88, 118, 134, 166, 181, 185, 216, 242, 264, 293, 308, 318, 347, 372, 400, 404, 411, 420, 474, 487, 528, 538, 559, 584, 607, 626, 643, 665, 678, 723, 734, 767, 772, 783, 811, 823, 848, 850, 863, 874, 902, 922, 945, 956, 975, 982, 993, 1008, 1017, 1048, 1059, 1064, 1086, 1115, 1130, 1132, 1140, 1153, 1156, 1177, 1193, 1207, 1212, 1229, 1234, 1244, 1271, 1276, 1290, 1311, 1312, 1321, 1325, 1337, 1353, 1365, 1376, 1378, 1385, 1394, 1398, 1407, 1417, 1420, 1429, 1433, 1474, 1476, 1481, 1485, 1488, 1492, 1499, 1502, 1516, 1521, 1609, 1634, 1796, 2973, 2988, 3018, 3022, 3022, 3032, 3034, 3048, 3050, 3067, 3072, 3073, 3077, 3083, 3092, 3094, 3130, 3179, 3195, 3530, 3575, 3767
Zero-point energy: 986.2 kJ/mol
Entropy at 298.15 K (vibrations below 60 cm^-1 counted as 60): 596.2 J/(mol K)
Rotational constants (GHz): 0.437, 0.187, 0.145